Distorted molecules, calculated positions (bohr), displacements from the relaxed shape (bohr), forces (hartree/bohr, ±0.00018) and work on the way back, half of force times distance (hartree). Atoms in the order of the SMILES, hydrogens last

Cc1ccc(/C=C/C=C/c2ccc(F)cc2)cc1:

atom,x (bohr),y (bohr),z (bohr),dx (bohr),dy (bohr),dz (bohr),Fx (hartree/bohr),Fy (hartree/bohr),Fz (hartree/bohr),work (hartree)
C1,9.554,7.812,-2.956,-0.056,0.090,-0.068,0.0638,-0.0286,0.1167,0.0070
C2,7.413,6.325,-2.303,0.165,0.086,0.054,-0.1080,-0.0135,-0.0286,0.0103
C3,7.392,3.823,-1.446,0.033,0.030,-0.069,0.0376,0.0124,0.0063,-0.0006
C4,5.295,2.420,-0.974,0.115,-0.015,-0.126,-0.0333,-0.0167,0.0151,0.0027
C5,2.909,3.535,-1.296,0.118,0.053,-0.011,-0.0298,-0.0327,-0.0019,0.0026
C6,0.549,1.990,-0.797,0.117,-0.157,-0.034,-0.0242,0.1609,-0.0436,0.0133
C7,0.097,-0.161,0.111,-0.090,0.085,0.040,0.0774,-0.0966,0.0245,0.0071
C8,-2.171,-1.256,0.535,0.060,0.156,-0.010,-0.0530,-0.1338,0.0484,0.0123
C9,-2.476,-3.874,1.426,0.012,-0.066,0.059,-0.0619,0.1019,-0.0406,0.0049
C10,-4.979,-5.274,1.836,-0.125,-0.145,-0.062,0.1025,0.0462,-0.0119,0.0094
C11,-7.220,-4.182,1.630,0.015,-0.179,0.014,-0.0895,0.0699,-0.0277,0.0071
C12,-9.589,-5.419,2.074,-0.155,-0.088,-0.060,0.0314,0.0542,-0.0141,0.0044
C13,-9.289,-7.769,2.943,-0.043,0.044,-0.001,-0.0034,-0.0164,0.0116,0.0003
F14,-11.345,-9.102,3.408,0.030,-0.003,-0.039,-0.0165,-0.0186,0.0078,0.0004
C15,-6.960,-8.827,3.407,-0.017,0.172,0.154,0.0177,-0.0714,-0.0106,0.0071
C16,-4.715,-7.672,2.628,0.044,-0.033,-0.096,-0.0387,-0.0412,0.0348,0.0018
C17,2.654,5.985,-2.258,-0.032,0.052,0.012,0.0776,-0.0060,-0.0060,0.0014
C18,4.912,7.347,-2.963,0.042,0.063,-0.164,0.0070,-0.0932,0.0620,0.0079
H19,11.281,6.641,-2.753,0.001,0.111,-0.008,-0.0058,0.0064,-0.0008,-0.0004
H20,9.792,9.320,-1.527,-0.030,0.046,0.023,0.0002,-0.0012,-0.0097,0.0001
H21,9.617,8.509,-4.642,0.052,-0.030,0.137,-0.0054,0.0448,-0.1037,0.0079
H22,9.176,2.983,-0.952,-0.007,0.044,0.071,0.0082,-0.0018,-0.0029,0.0002
H23,5.368,0.450,-0.155,0.021,-0.098,-0.071,0.0042,0.0267,-0.0135,0.0008
H24,-1.346,3.148,-1.084,-0.065,-0.076,0.013,0.0407,-0.0156,0.0008,0.0007
H25,1.748,-1.430,0.387,-0.100,-0.032,-0.029,-0.0090,0.0058,0.0041,-0.0003
H26,-3.861,-0.329,0.248,0.026,-0.074,0.043,-0.0318,0.0274,-0.0072,0.0016
H27,-0.865,-4.893,1.550,-0.084,0.011,-0.129,0.0490,-0.0347,0.0093,0.0028
H28,-7.380,-2.130,0.921,0.005,-0.063,-0.067,0.0058,-0.0349,0.0137,-0.0007
H29,-11.402,-4.436,1.825,-0.128,0.039,-0.098,0.0119,-0.0099,0.0009,0.0010
H30,-6.984,-10.959,3.862,-0.113,-0.023,-0.027,0.0016,0.0393,-0.0001,0.0005
H31,-2.940,-8.564,2.953,-0.002,-0.025,-0.003,0.0090,-0.0044,-0.0022,0.0000
H32,0.911,6.839,-2.488,0.053,0.056,0.138,-0.0336,0.0125,-0.0055,0.0009
H33,4.670,9.141,-3.530,-0.057,-0.035,0.033,-0.0017,0.0628,-0.0252,0.0015

Sum of the work: 0.1162 hartree. Energy above the relaxed shape: 0.1157 hartree

COC(CNC(C)=O)(OC)OC(C)=O:

atom,x (bohr),y (bohr),z (bohr),dx (bohr),dy (bohr),dz (bohr),Fx (hartree/bohr),Fy (hartree/bohr),Fz (hartree/bohr),work (hartree)
C1,-1.679,3.995,-1.286,-0.005,0.057,-0.005,-0.0257,-0.0105,0.0256,0.0003
O2,-1.306,1.352,-0.727,-0.041,0.021,0.024,0.0047,0.0062,-0.0056,0.0001
C3,1.170,0.590,-0.994,-0.024,0.047,0.003,0.0002,-0.0133,-0.0010,0.0003
C4,1.386,-2.229,-0.173,-0.012,0.022,0.001,0.0120,-0.0077,0.0024,0.0002
N5,-0.725,-3.142,1.267,-0.039,0.033,-0.018,0.0123,0.0059,0.0106,0.0002
C6,-2.683,-4.284,0.128,0.018,-0.035,0.026,-0.0148,-0.0002,-0.0225,0.0004
C7,-4.985,-4.826,1.762,-0.048,-0.018,-0.014,0.0288,0.0199,0.0105,0.0009
O8,-2.638,-4.819,-2.143,0.045,-0.007,-0.009,-0.0017,-0.0008,0.0154,0.0001
O9,2.143,0.960,-3.448,-0.018,0.060,-0.040,0.0016,-0.0022,0.0234,0.0005
C10,0.595,-0.070,-5.355,0.021,-0.007,0.012,-0.0053,-0.0005,-0.0078,0.0001
O11,2.817,2.130,0.446,-0.062,-0.016,0.027,0.0109,0.0098,0.0016,0.0004
C12,2.702,2.178,3.009,0.003,-0.011,0.056,0.0022,0.0075,-0.0249,0.0007
C13,4.536,4.084,3.996,0.020,0.012,-0.040,-0.0292,0.0015,0.0168,0.0006
O14,1.279,0.920,4.224,-0.006,0.033,0.048,-0.0076,-0.0094,0.0127,-0.0002
H15,-3.740,4.148,-1.717,-0.059,0.013,-0.063,0.0191,0.0024,0.0061,0.0007
H16,-1.161,5.126,0.422,0.001,0.031,0.078,-0.0057,-0.0057,-0.0168,0.0007
H17,-0.597,4.506,-2.891,-0.009,-0.041,0.030,0.0110,0.0088,-0.0134,0.0004
H18,3.168,-2.549,0.919,0.011,-0.079,0.052,-0.0150,0.0087,-0.0090,0.0007
H19,1.534,-3.403,-1.857,0.026,-0.006,0.014,-0.0019,0.0030,0.0008,0.0000
H20,-0.901,-2.352,2.993,0.055,-0.017,0.024,-0.0038,-0.0027,-0.0023,0.0001
H21,-5.067,-6.798,2.072,-0.036,0.041,-0.016,-0.0027,-0.0209,0.0049,0.0004
H22,-6.632,-4.234,0.798,0.017,0.007,0.009,-0.0156,0.0055,-0.0113,0.0002
H23,-4.845,-3.820,3.574,-0.011,0.037,-0.020,-0.0019,-0.0055,-0.0046,0.0000
H24,-0.938,1.211,-5.749,0.057,-0.011,-0.019,-0.0081,0.0044,-0.0028,0.0002
H25,1.754,-0.216,-7.025,-0.006,-0.030,0.010,0.0040,-0.0010,-0.0034,0.0000
H26,-0.225,-1.903,-4.917,-0.028,0.012,-0.014,0.0020,-0.0017,0.0044,0.0001
H27,4.288,4.145,6.020,-0.023,0.020,-0.053,0.0019,0.0011,0.0050,0.0001
H28,6.394,3.591,3.558,-0.043,0.055,0.028,0.0294,-0.0083,-0.0094,0.0010
H29,4.127,5.923,3.229,-0.030,-0.004,0.002,-0.0012,0.0055,-0.0054,0.0000

Sum of the work: 0.0096 hartree. Energy above the relaxed shape: 0.0094 hartree

C#C[C@@H](O)[C@@H](O)CC(C)C:

atom,x (bohr),y (bohr),z (bohr),dx (bohr),dy (bohr),dz (bohr),Fx (hartree/bohr),Fy (hartree/bohr),Fz (hartree/bohr),work (hartree)
C1,2.183,-6.401,-1.950,-0.019,-0.074,-0.032,0.0076,0.0525,0.0578,0.0029
C2,2.399,-4.871,-0.202,0.000,-0.013,-0.013,-0.0029,-0.0290,-0.0304,-0.0004
C3,2.678,-2.950,1.845,-0.004,0.009,0.016,0.0002,-0.0140,-0.0049,0.0001
O4,5.184,-2.863,2.785,-0.011,-0.004,0.063,0.0019,0.0087,-0.0174,0.0006
C5,1.879,-0.373,0.882,0.015,-0.023,0.003,-0.0107,0.0105,-0.0037,0.0002
O6,3.517,0.436,-1.088,-0.017,0.018,-0.005,-0.0013,-0.0172,-0.0161,0.0001
C7,-0.902,-0.220,0.075,-0.014,0.031,-0.005,0.0282,-0.0247,-0.0118,0.0006
C8,-1.796,2.265,-0.795,-0.001,-0.084,-0.011,-0.0009,0.0475,0.0137,0.0021
C9,-1.642,4.373,1.279,-0.021,0.066,-0.041,0.0347,-0.0555,0.0121,0.0024
C10,-4.456,2.106,-1.720,0.045,-0.049,0.031,-0.0161,-0.0060,-0.0046,0.0003
H11,2.059,-7.724,-3.374,0.029,-0.053,0.026,-0.0023,-0.0181,-0.0195,-0.0002
H12,1.498,-3.498,3.435,-0.012,-0.002,-0.001,-0.0023,-0.0002,0.0003,0.0000
H13,6.090,-1.947,1.459,-0.051,0.019,0.010,-0.0012,-0.0065,0.0116,0.0000
H14,2.252,0.915,2.426,0.028,-0.046,0.000,0.0001,0.0047,0.0036,0.0001
H15,3.227,-0.714,-2.530,0.008,-0.053,-0.015,0.0037,0.0137,0.0162,0.0005
H16,-1.166,-1.609,-1.455,0.012,0.012,-0.014,0.0004,0.0022,0.0026,0.0000
H17,-2.069,-0.844,1.572,-0.013,0.037,-0.098,-0.0134,-0.0090,0.0216,0.0011
H18,-0.634,2.958,-2.319,-0.051,-0.001,0.022,0.0064,-0.0015,-0.0085,0.0003
H19,-2.704,3.795,2.933,0.010,0.094,-0.029,-0.0033,-0.0014,0.0045,0.0001
H20,0.342,4.679,1.888,0.022,0.050,-0.033,-0.0111,-0.0018,-0.0037,0.0001
H21,-2.337,6.069,0.660,0.048,-0.044,-0.031,-0.0189,0.0420,-0.0192,0.0011
H22,-4.637,0.782,-3.266,0.017,-0.005,0.017,-0.0003,-0.0057,-0.0046,0.0000
H23,-5.140,3.888,-2.405,0.031,-0.086,0.043,-0.0009,0.0119,-0.0044,0.0006
H24,-5.805,1.534,-0.275,-0.038,-0.019,-0.039,0.0025,-0.0031,0.0049,0.0001

Sum of the work: 0.0127 hartree. Energy above the relaxed shape: 0.0124 hartree

CC(C)(C)[C@@H]1N[C@@H]1Oc1ccccc1:

atom,x (bohr),y (bohr),z (bohr),dx (bohr),dy (bohr),dz (bohr),Fx (hartree/bohr),Fy (hartree/bohr),Fz (hartree/bohr),work (hartree)
C1,-1.877,4.617,3.440,-0.025,0.174,0.273,-0.0121,-0.0012,-0.0543,0.0074
C2,-2.337,3.741,0.480,-0.031,-0.057,0.090,-0.0243,0.0984,0.0134,0.0018
C3,-4.059,1.645,0.299,0.001,0.124,0.127,-0.0777,0.0100,-0.1092,0.0064
C4,-3.722,6.151,-1.135,-0.177,0.106,-0.192,0.1147,-0.0395,-0.0026,0.0120
C5,0.014,3.618,-0.827,-0.238,0.225,0.024,0.1079,-0.1117,-0.0312,0.0258
N6,0.368,1.573,-3.025,-0.111,0.044,-0.104,0.0185,0.0314,0.0413,0.0025
C7,1.976,1.103,-0.275,0.096,-0.056,0.309,-0.0279,0.2084,-0.1571,0.0314
O8,1.256,-0.612,1.024,0.134,0.188,0.042,-0.0414,-0.1563,0.0796,0.0158
C9,2.008,-3.027,0.284,0.042,0.142,-0.094,-0.0501,-0.0896,0.0887,0.0116
C10,3.020,-4.066,-1.867,-0.204,-0.309,-0.012,-0.0200,0.2577,-0.0253,0.0376
C11,3.719,-6.312,-2.155,-0.291,-0.077,0.114,0.0924,-0.1657,-0.0971,0.0126
C12,3.306,-8.319,-0.535,-0.235,-0.207,-0.035,-0.0450,0.1910,0.0093,0.0146
C13,2.130,-7.344,1.610,-0.134,0.155,-0.110,0.0126,-0.0831,0.0006,0.0073
C14,1.322,-5.065,2.255,-0.158,-0.023,0.090,0.0730,0.0681,-0.1604,0.0138
H15,-1.096,2.888,4.252,-0.060,0.054,0.093,0.0027,0.0081,0.0084,-0.0005
H16,-0.446,6.236,3.313,0.118,0.193,-0.046,-0.0261,-0.0218,0.0140,0.0040
H17,-3.837,5.006,4.236,-0.209,0.060,0.151,0.0314,0.0034,-0.0048,0.0035
H18,-6.107,1.970,0.738,-0.220,-0.035,-0.259,0.0223,0.0063,0.0105,0.0039
H19,-4.363,1.036,-1.940,-0.018,0.031,-0.142,0.0150,0.0160,0.0532,0.0037
H20,-3.437,0.072,1.078,-0.129,0.188,-0.081,0.0262,-0.0758,0.0433,0.0106
H21,-3.694,5.692,-3.139,0.129,0.057,-0.193,-0.0134,0.0013,0.0060,0.0014
H22,-2.514,7.725,-0.663,-0.128,-0.019,0.121,0.0022,0.0098,-0.0078,0.0007
H23,-5.168,6.215,-0.009,0.218,-0.232,0.101,-0.1046,0.0140,0.0390,0.0111
H24,1.378,5.098,-1.212,0.087,-0.049,-0.115,-0.0176,0.0147,0.0090,0.0016
H25,1.585,2.501,-4.319,-0.051,0.344,-0.006,-0.0133,-0.0171,0.0209,0.0027
H26,3.861,1.475,-0.732,-0.056,0.079,-0.095,0.0315,0.0011,0.0019,0.0009
H27,3.530,-2.283,-3.331,-0.024,0.047,-0.059,-0.0114,-0.0584,0.0302,0.0021
H28,4.977,-6.703,-3.971,-0.005,-0.016,0.036,-0.0315,0.0058,0.0352,-0.0007
H29,3.939,-9.920,-1.007,-0.211,0.109,-0.164,0.0417,-0.1294,-0.0178,0.0100
H30,2.062,-8.910,2.750,0.180,0.033,-0.363,-0.0210,-0.0261,0.0533,0.0120
H31,0.528,-4.527,3.779,0.032,0.002,-0.101,-0.0545,0.0300,0.1099,0.0064

Sum of the work: 0.2740 hartree. Energy above the relaxed shape: 0.2817 hartree